Proton affinities (computed, isolated molecules, 298.15 K, ±0.5 kcal/mol):

C=CCc1ccc(OC)cc1:

ion formed: atom, proton affinity (kcal/mol)
C=CCc1ccc([OH+]C)cc1: O, 189.6

CCCN(C)C(=O)C[N+](=O)[O-]:

CCCN(C)C(=[OH+])C[N+](=O)[O-]: O, 212.2

O=[N+]([O-])CCCCCS:

O=[N+]([O-])CCCCC[SH2+]: S, 197.6